# Conformers (computed, isolated molecules, atoms numbered as in the SMILES, hydrogens last, ±0.1 kcal/mol)

## N#C/C=N/OC(=O)CN

| conformer | shape | ΔE (kcal/mol) |
| --- | --- | --- |
| 1 | C3-N4-O5-C6 180°; N4-O5-C6-O7 179°; O5-C6-C8-N9 -180°; C6-C8-N9-H13 57° | 0.00 |
| 2 | C3-N4-O5-C6 179°; N4-O5-C6-O7 -1°; O5-C6-C8-N9 -180°; C6-C8-N9-H13 58° | 0.07 |
| 3 | C3-N4-O5-C6 -180°; N4-O5-C6-O7 177°; O5-C6-C8-N9 -170°; C6-C8-N9-H13 -38° | 1.33 |
| 4 | C3-N4-O5-C6 -175°; N4-O5-C6-O7 5°; O5-C6-C8-N9 -159°; C6-C8-N9-H13 -42° | 1.47 |
| 5 | C3-N4-O5-C6 -176°; N4-O5-C6-O7 179°; O5-C6-C8-N9 -71°; C6-C8-N9-H13 -55° | 1.85 |

14
N#C/C=N/OC(=O)CN conformer 1, 0.00 kcal/mol
N -0.686 -1.620 4.170
C -0.916 -1.515 3.040
C -1.248 -1.426 1.651
N -0.525 -0.670 0.917
O -0.997 -0.716 -0.389
C -0.273 0.089 -1.259
O -0.623 0.085 -2.398
C 0.879 0.895 -0.690
N 1.561 1.700 -1.674
H -2.088 -1.992 1.265
H 0.496 1.524 0.112
H 1.578 0.210 -0.213
H 0.908 2.324 -2.127
H 1.935 1.112 -2.406

14
N#C/C=N/OC(=O)CN conformer 2, 0.07 kcal/mol
N 0.195 -2.008 -4.661
C 0.032 -1.790 -3.536
C -0.207 -1.601 -2.138
N 0.156 -0.490 -1.618
O -0.167 -0.511 -0.263
C 0.205 0.654 0.389
O 0.749 1.574 -0.129
C -0.200 0.533 1.845
N 0.121 1.681 2.656
H -0.681 -2.394 -1.572
H -1.273 0.340 1.875
H 0.280 -0.358 2.249
H -0.325 2.507 2.280
H 1.115 1.863 2.622

14
N#C/C=N/OC(=O)CN conformer 3, 1.33 kcal/mol
N 3.556 -2.160 -1.769
C 2.732 -1.349 -1.749
C 1.741 -0.317 -1.791
N 0.905 -0.256 -0.825
O 0.036 0.805 -1.045
C -0.912 0.957 -0.045
O -1.649 1.887 -0.146
C -0.904 -0.039 1.082
N -2.103 0.144 1.873
H 1.726 0.375 -2.625
H -0.866 -1.046 0.668
H 0.042 0.106 1.618
H -2.325 1.127 1.953
H -1.979 -0.233 2.801

14
N#C/C=N/OC(=O)CN conformer 4, 1.47 kcal/mol
N 4.689 -1.580 -1.254
C 3.556 -1.354 -1.194
C 2.144 -1.119 -1.198
N 1.653 -0.438 -0.234
O 0.275 -0.342 -0.421
C -0.325 0.468 0.527
O 0.260 1.097 1.348
C -1.817 0.382 0.360
N -2.431 1.541 0.975
H 1.546 -1.522 -2.007
H -2.051 0.339 -0.702
H -2.108 -0.584 0.793
H -1.980 1.738 1.858
H -3.411 1.375 1.150

## CS(=O)(=O)[C@H](O)C(=O)[C@@H]1CCNC1

| conformer | shape | ΔE (kcal/mol) |
| --- | --- | --- |
| 1 | C1-S2-C5-O6 -60°; S2-C5-O6-H18 -78°; S2-C5-C7-O8 -81°; C5-C7-C9-C10 68°; hydrogen bond O6-H···N12 1.73 Å | 0.00 |
| 2 | C1-S2-C5-O6 -44°; S2-C5-O6-H18 -111°; S2-C5-C7-O8 117°; C5-C7-C9-C10 -56°; hydrogen bond O6-H···O8 1.93 Å | 0.24 |
| 3 | C1-S2-C5-O6 -45°; S2-C5-O6-H18 -111°; S2-C5-C7-O8 118°; C5-C7-C9-C10 -58°; hydrogen bond O6-H···O8 1.94 Å | 0.65 |
| 4 | C1-S2-C5-O6 46°; S2-C5-O6-H18 -109°; S2-C5-C7-O8 106°; C5-C7-C9-C10 -114°; hydrogen bond O6-H···O8 1.98 Å | 2.60 |

## CC(=O)N/C=C/OCC(F)(F)F

| conformer | shape | ΔE (kcal/mol) |
| --- | --- | --- |
| 1 | C1-C2-N4-C5 -178°; C2-N4-C5-C6 179°; C5-C6-O7-C8 0°; C6-O7-C8-C9 -179°; O7-C8-C9-F10 180° | 0.00 |
| 2 | C1-C2-N4-C5 180°; C2-N4-C5-C6 0°; C5-C6-O7-C8 157°; C6-O7-C8-C9 -86°; O7-C8-C9-F10 -59° | 0.98 |
| 3 | C1-C2-N4-C5 178°; C2-N4-C5-C6 -3°; C5-C6-O7-C8 -156°; C6-O7-C8-C9 -174°; O7-C8-C9-F10 -61° | 1.36 |
| 4 | C1-C2-N4-C5 -178°; C2-N4-C5-C6 0°; C5-C6-O7-C8 0°; C6-O7-C8-C9 179°; O7-C8-C9-F10 -180° | 1.40 |

## CC(=O)N/C=C\OCC(F)(F)F

| conformer | shape | ΔE (kcal/mol) |
| --- | --- | --- |
| 1 | C1-C2-N4-C5 -178°; C2-N4-C5-C6 179°; C5-C6-O7-C8 -154°; C6-O7-C8-C9 84°; O7-C8-C9-F10 176° | 0.00 |
| 2 | C1-C2-N4-C5 -179°; C2-N4-C5-C6 180°; C5-C6-O7-C8 158°; C6-O7-C8-C9 -87°; O7-C8-C9-F10 -58° | 0.01 |
| 3 | C1-C2-N4-C5 -179°; C2-N4-C5-C6 179°; C5-C6-O7-C8 -162°; C6-O7-C8-C9 178°; O7-C8-C9-F10 180° | 0.35 |
| 4 | C1-C2-N4-C5 0°; C2-N4-C5-C6 180°; C5-C6-O7-C8 170°; C6-O7-C8-C9 -84°; O7-C8-C9-F10 -178° | 2.20 |
| 5 | C1-C2-N4-C5 3°; C2-N4-C5-C6 176°; C5-C6-O7-C8 -163°; C6-O7-C8-C9 -88°; O7-C8-C9-F10 63° | 2.38 |

## C=C[C@H]1CCO[C@](NC(C)=O)(NC(=O)[C@@H]2CCSCCN2)C1

| conformer | shape | ΔE (kcal/mol) |
| --- | --- | --- |
| 1 | C1-C2-C3-C4 1°; O6-C7-N8-C9 65°; C7-N8-C9-C10 -166°; O6-C7-N12-C13 75°; C7-N12-C13-O14 5°; C2 on C3 equatorial; N8 on C7 equatorial; N12 on C7 axial; hydrogen bond N8-H···O14 1.95 Å; hydrogen bond N12-H···N21 2.07 Å | 0.00 |
| 2 | C1-C2-C3-C4 -123°; O6-C7-N8-C9 -69°; C7-N8-C9-C10 173°; O6-C7-N12-C13 -157°; C7-N12-C13-O14 18°; C2 on C3 equatorial; N8 on C7 equatorial; N12 on C7 axial; hydrogen bond N12-H···O11 2.06 Å | 0.74 |
| 3 | C1-C2-C3-C4 0°; O6-C7-N8-C9 -66°; C7-N8-C9-C10 175°; O6-C7-N12-C13 -157°; C7-N12-C13-O14 12°; C2 on C3 equatorial; N8 on C7 equatorial; N12 on C7 axial; hydrogen bond N12-H···O11 2.17 Å | 1.08 |
| 4 | C1-C2-C3-C4 -124°; O6-C7-N8-C9 -173°; C7-N8-C9-C10 -178°; O6-C7-N12-C13 -146°; C7-N12-C13-O14 22°; C2 on C3 equatorial; N8 on C7 equatorial; N12 on C7 axial; hydrogen bond N12-H···N21 2.09 Å | 1.36 |
| 5 | C1-C2-C3-C4 124°; O6-C7-N8-C9 -75°; C7-N8-C9-C10 -165°; O6-C7-N12-C13 166°; C7-N12-C13-O14 13°; hydrogen bond N12-H···N21 2.11 Å | 3.63 |

## C=C[C@H]1CCO[C@@](NC(C)=O)(NC(=O)[C@H]2CCSCCN2)C1

| conformer | shape | ΔE (kcal/mol) |
| --- | --- | --- |
| 1 | C1-C2-C3-C4 0°; O6-C7-N8-C9 -156°; C7-N8-C9-C10 -164°; O6-C7-N12-C13 -70°; C7-N12-C13-O14 -8°; C2 on C3 equatorial; N8 on C7 axial; N12 on C7 equatorial; hydrogen bond N8-H···O14 2.08 Å; hydrogen bond N12-H···N21 2.07 Å | 0.00 |
| 2 | C1-C2-C3-C4 120°; O6-C7-N8-C9 59°; C7-N8-C9-C10 -23°; O6-C7-N12-C13 -177°; C7-N12-C13-O14 1°; C2 on C3 equatorial; N8 on C7 axial; N12 on C7 equatorial; hydrogen bond N12-H···N21 2.13 Å | 1.65 |
| 3 | C1-C2-C3-C4 11°; O6-C7-N8-C9 170°; C7-N8-C9-C10 -162°; O6-C7-N12-C13 -73°; C7-N12-C13-O14 12°; C2 on C3 axial; N8 on C7 equatorial; N12 on C7 axial; hydrogen bond N12-H···N21 2.10 Å | 4.78 |
| 4 | C1-C2-C3-C4 9°; O6-C7-N8-C9 172°; C7-N8-C9-C10 -166°; O6-C7-N12-C13 -71°; C7-N12-C13-O14 8°; C2 on C3 axial; N8 on C7 equatorial; N12 on C7 axial; hydrogen bond N12-H···N21 2.08 Å | 5.04 |
| 5 | C1-C2-C3-C4 -169°; O6-C7-N8-C9 171°; C7-N8-C9-C10 -167°; O6-C7-N12-C13 -76°; C7-N12-C13-O14 13°; C2 on C3 axial; N8 on C7 equatorial; N12 on C7 axial; hydrogen bond N21-H···O14 2.12 Å | 5.43 |